Electron affinities of radicals, computed (isolated molecules, 298.15 K, from a machine-learned potential, ±0.4 kcal/mol)

radical,anion,electron affinity (kcal/mol)
NC[CH]S(N)(=O)=O,NC[CH-]S(N)(=O)=O,49.0
[NH]S(=O)(=O)CCN,[NH-]S(=O)(=O)CCN,77.4
[NH]CS(N)(=O)=O,[NH-]CS(N)(=O)=O,51.4
N[CH]S(N)(=O)=O,N[CH-]S(N)(=O)=O,34.5
[NH]S(=O)(=O)CN,[NH-]S(=O)(=O)CN,77.0
[NH]S(=O)(=O)CB(O)O,[NH-]S(=O)(=O)CB(O)O,81.1
NS(=O)(=O)[CH]B(O)O,NS(=O)(=O)[CH-]B(O)O,65.0
NS(=O)(=O)CB([O])O,NS(=O)(=O)CB([O-])O,97.0